Bond dissociation enthalpies, computed (gas phase, 298.15 K, ±0.03 eV)

**COC(=O)CC=Cc1cccc(C#N)c1**

bond	radicals formed	bond dissociation enthalpy (eV)
C-O	methyl radical ([CH3]) + N#Cc1cccc(C=CCC([O])=O)c1	3.834
C-O	methoxy radical (C[O]) + N#Cc1cccc(C=CC[C]=O)c1	4.358
C-C	CO[C]=O + [CH2]C=Cc1cccc(C#N)c1	3.225
C-C	[CH2]C(=O)OC + [CH]=Cc1cccc(C#N)c1	4.213
C-C	[CH]=CCC(=O)OC + N#Cc1c[c]ccc1	5.102
C-C	COC(=O)CC=Cc1c[c]ccc1 + [C]#N	5.801
C-H	[CH2]OC(=O)CC=Cc1cccc(C#N)c1 + hydrogen atom ([H])	4.323
C-H	COC(=O)[CH]C=Cc1cccc(C#N)c1 + hydrogen atom ([H])	3.378
C-H	COC(=O)C[C]=Cc1cccc(C#N)c1 + hydrogen atom ([H])	4.761
C-H	COC(=O)CC=[C]c1cccc(C#N)c1 + hydrogen atom ([H])	4.586
C-H	COC(=O)CC=Cc1[c]ccc(C#N)c1 + hydrogen atom ([H])	4.888
C-H	COC(=O)CC=Cc1c[c]cc(C#N)c1 + hydrogen atom ([H])	4.914
C-H	COC(=O)CC=Cc1cc[c]c(C#N)c1 + hydrogen atom ([H])	4.983
C-H	COC(=O)CC=Cc1[c]c(C#N)ccc1 + hydrogen atom ([H])	4.958

**COC(=O)CC=Cc1cccc(C(=O)O)c1**

bond	radicals formed	bond dissociation enthalpy (eV)
C-O	methyl radical ([CH3]) + [O]C(=O)CC=Cc1cccc(C(=O)O)c1	3.817
C-O	methoxy radical (C[O]) + O=[C]CC=Cc1cccc(C(=O)O)c1	4.348
C-C	CO[C]=O + [CH2]C=Cc1cccc(C(=O)O)c1	3.223
C-C	[CH2]C(=O)OC + [CH]=Cc1cccc(C(=O)O)c1	4.206
C-C	[CH]=CCC(=O)OC + O=C(O)c1c[c]ccc1	5.087
C-C	COC(=O)CC=Cc1c[c]ccc1 + O=[C]O	4.637
C-O	COC(=O)CC=Cc1cccc([C]=O)c1 + hydroxyl radical ([OH])	4.751
C-H	[CH2]OC(=O)CC=Cc1cccc(C(=O)O)c1 + hydrogen atom ([H])	4.324
C-H	COC(=O)[CH]C=Cc1cccc(C(=O)O)c1 + hydrogen atom ([H])	3.416
C-H	COC(=O)C[C]=Cc1cccc(C(=O)O)c1 + hydrogen atom ([H])	4.765
C-H	COC(=O)CC=[C]c1cccc(C(=O)O)c1 + hydrogen atom ([H])	4.548
C-H	COC(=O)CC=Cc1[c]ccc(C(=O)O)c1 + hydrogen atom ([H])	4.881
C-H	COC(=O)CC=Cc1c[c]cc(C(=O)O)c1 + hydrogen atom ([H])	4.899
C-H	COC(=O)CC=Cc1cc[c]c(C(=O)O)c1 + hydrogen atom ([H])	4.953
O-H	COC(=O)CC=Cc1cccc(C([O])=O)c1 + hydrogen atom ([H])	4.746
C-H	COC(=O)CC=Cc1[c]c(C(=O)O)ccc1 + hydrogen atom ([H])	4.932

**COC(=O)CC=Cc1cccc(C(F)(F)F)c1**

bond	radicals formed	bond dissociation enthalpy (eV)
C-O	methyl radical ([CH3]) + [O]C(=O)CC=Cc1cccc(C(F)(F)F)c1	3.826
C-O	methoxy radical (C[O]) + O=[C]CC=Cc1cccc(C(F)(F)F)c1	4.352
C-C	CO[C]=O + [CH2]C=Cc1cccc(C(F)(F)F)c1	3.223
C-C	[CH2]C(=O)OC + [CH]=Cc1cccc(C(F)(F)F)c1	4.209
C-C	[CH]=CCC(=O)OC + FC(F)(F)c1c[c]ccc1	5.095
C-C	COC(=O)CC=Cc1c[c]ccc1 + F[C](F)F	4.794
C-F	COC(=O)CC=Cc1cccc([C](F)F)c1 + fluorine atom ([F])	5.172
C-H	[CH2]OC(=O)CC=Cc1cccc(C(F)(F)F)c1 + hydrogen atom ([H])	4.319
C-H	COC(=O)[CH]C=Cc1cccc(C(F)(F)F)c1 + hydrogen atom ([H])	3.357
C-H	COC(=O)C[C]=Cc1cccc(C(F)(F)F)c1 + hydrogen atom ([H])	4.786
C-H	COC(=O)CC=[C]c1cccc(C(F)(F)F)c1 + hydrogen atom ([H])	4.530
C-H	COC(=O)CC=Cc1[c]ccc(C(F)(F)F)c1 + hydrogen atom ([H])	4.886
C-H	COC(=O)CC=Cc1c[c]cc(C(F)(F)F)c1 + hydrogen atom ([H])	4.909
C-H	COC(=O)CC=Cc1cc[c]c(C(F)(F)F)c1 + hydrogen atom ([H])	4.967
C-H	COC(=O)CC=Cc1[c]c(C(F)(F)F)ccc1 + hydrogen atom ([H])	4.942

**COC(=O)CC=Cc1cccc(C2CC2)c1**

bond	radicals formed	bond dissociation enthalpy (eV)
C-O	methyl radical ([CH3]) + [O]C(=O)CC=Cc1cccc(C2CC2)c1	3.798
C-O	methoxy radical (C[O]) + O=[C]CC=Cc1cccc(C2CC2)c1	4.334
C-C	CO[C]=O + [CH2]C=Cc1cccc(C2CC2)c1	3.254
C-C	[CH2]C(=O)OC + [CH]=Cc1cccc(C2CC2)c1	4.202
C-C	[CH]=CCC(=O)OC + [c]1cccc(C2CC2)c1	5.062
C-C	COC(=O)CC=Cc1c[c]ccc1 + [CH]1CC1	4.882
C-H	[CH2]OC(=O)CC=Cc1cccc(C2CC2)c1 + hydrogen atom ([H])	4.314
C-H	COC(=O)[CH]C=Cc1cccc(C2CC2)c1 + hydrogen atom ([H])	3.324
C-H	COC(=O)C[C]=Cc1cccc(C2CC2)c1 + hydrogen atom ([H])	4.786
C-H	COC(=O)CC=[C]c1cccc(C2CC2)c1 + hydrogen atom ([H])	4.580
C-H	COC(=O)CC=Cc1[c]ccc(C2CC2)c1 + hydrogen atom ([H])	4.890
C-H	COC(=O)CC=Cc1c[c]cc(C2CC2)c1 + hydrogen atom ([H])	4.879
C-H	COC(=O)CC=Cc1cc[c]c(C2CC2)c1 + hydrogen atom ([H])	4.874
C-H	COC(=O)CC=Cc1cccc([C]2CC2)c1 + hydrogen atom ([H])	4.236
C-H	COC(=O)CC=Cc1cccc(C2[CH]C2)c1 + hydrogen atom ([H])	4.703
C-H	COC(=O)CC=Cc1[c]c(C2CC2)ccc1 + hydrogen atom ([H])	4.832

**COC(=O)CC=Cc1cccc(C=O)c1**

bond	radicals formed	bond dissociation enthalpy (eV)
C-O	methyl radical ([CH3]) + [O]C(=O)CC=Cc1cccc(C=O)c1	3.820
C-O	methoxy radical (C[O]) + O=[C]CC=Cc1cccc(C=O)c1	4.350
C-C	CO[C]=O + [CH2]C=Cc1cccc(C=O)c1	3.225
C-C	[CH2]C(=O)OC + [CH]=Cc1cccc(C=O)c1	4.207
C-C	[CH]=CCC(=O)OC + O=Cc1c[c]ccc1	5.083
C-C	COC(=O)CC=Cc1c[c]ccc1 + formyl radical ([CH]=O)	4.302
C-H	[CH2]OC(=O)CC=Cc1cccc(C=O)c1 + hydrogen atom ([H])	4.318
C-H	COC(=O)[CH]C=Cc1cccc(C=O)c1 + hydrogen atom ([H])	3.358
C-H	COC(=O)C[C]=Cc1cccc(C=O)c1 + hydrogen atom ([H])	4.775
C-H	COC(=O)CC=[C]c1cccc(C=O)c1 + hydrogen atom ([H])	4.574
C-H	COC(=O)CC=Cc1[c]ccc(C=O)c1 + hydrogen atom ([H])	4.876
C-H	COC(=O)CC=Cc1c[c]cc(C=O)c1 + hydrogen atom ([H])	4.899
C-H	COC(=O)CC=Cc1cc[c]c(C=O)c1 + hydrogen atom ([H])	4.933
C-H	COC(=O)CC=Cc1cccc([C]=O)c1 + hydrogen atom ([H])	3.947
C-H	COC(=O)CC=Cc1[c]c(C=O)ccc1 + hydrogen atom ([H])	4.907

**COC(=O)CC=Cc1cccc(Cl)c1**

bond	radicals formed	bond dissociation enthalpy (eV)
C-O	methyl radical ([CH3]) + [O]C(=O)CC=Cc1cccc(Cl)c1	3.816
C-O	methoxy radical (C[O]) + O=[C]CC=Cc1cccc(Cl)c1	4.347
C-C	CO[C]=O + [CH2]C=Cc1cccc(Cl)c1	3.214
C-C	[CH2]C(=O)OC + [CH]=Cc1cccc(Cl)c1	4.208
C-C	[CH]=CCC(=O)OC + Clc1c[c]ccc1	5.074
C-Cl	COC(=O)CC=Cc1c[c]ccc1 + chlorine atom ([Cl])	4.203
C-H	[CH2]OC(=O)CC=Cc1cccc(Cl)c1 + hydrogen atom ([H])	4.318
C-H	COC(=O)[CH]C=Cc1cccc(Cl)c1 + hydrogen atom ([H])	3.350
C-H	COC(=O)C[C]=Cc1cccc(Cl)c1 + hydrogen atom ([H])	4.785
C-H	COC(=O)CC=[C]c1cccc(Cl)c1 + hydrogen atom ([H])	4.534
C-H	COC(=O)CC=Cc1[c]ccc(Cl)c1 + hydrogen atom ([H])	4.901
C-H	COC(=O)CC=Cc1c[c]cc(Cl)c1 + hydrogen atom ([H])	4.892
C-H	COC(=O)CC=Cc1cc[c]c(Cl)c1 + hydrogen atom ([H])	4.979
C-H	COC(=O)CC=Cc1[c]c(Cl)ccc1 + hydrogen atom ([H])	4.949

**COC(=O)CC=Cc1cccc(N)c1**

bond	radicals formed	bond dissociation enthalpy (eV)
C-O	methyl radical ([CH3]) + Nc1cccc(C=CCC([O])=O)c1	3.804
C-O	methoxy radical (C[O]) + Nc1cccc(C=CC[C]=O)c1	4.335
C-C	CO[C]=O + [CH2]C=Cc1cccc(N)c1	3.220
C-C	[CH2]C(=O)OC + [CH]=Cc1cccc(N)c1	4.202
C-C	[CH]=CCC(=O)OC + Nc1c[c]ccc1	5.063
C-N	COC(=O)CC=Cc1c[c]ccc1 + amino radical ([NH2])	4.518
C-H	[CH2]OC(=O)CC=Cc1cccc(N)c1 + hydrogen atom ([H])	4.346
C-H	COC(=O)[CH]C=Cc1cccc(N)c1 + hydrogen atom ([H])	3.334
C-H	COC(=O)C[C]=Cc1cccc(N)c1 + hydrogen atom ([H])	4.758
C-H	COC(=O)CC=[C]c1cccc(N)c1 + hydrogen atom ([H])	4.554
C-H	COC(=O)CC=Cc1[c]ccc(N)c1 + hydrogen atom ([H])	4.923
C-H	COC(=O)CC=Cc1c[c]cc(N)c1 + hydrogen atom ([H])	4.882
C-H	COC(=O)CC=Cc1cc[c]c(N)c1 + hydrogen atom ([H])	4.924
N-H	COC(=O)CC=Cc1cccc([NH])c1 + hydrogen atom ([H])	3.942
C-H	COC(=O)CC=Cc1[c]c(N)ccc1 + hydrogen atom ([H])	4.903

**COC(=O)CC=Cc1cccc(S(C)(=O)=O)c1**

bond	radicals formed	bond dissociation enthalpy (eV)
C-O	methyl radical ([CH3]) + CS(=O)(=O)c1cccc(C=CCC([O])=O)c1	3.821
C-O	methoxy radical (C[O]) + CS(=O)(=O)c1cccc(C=CC[C]=O)c1	4.350
C-C	CO[C]=O + [CH2]C=Cc1cccc(S(C)(=O)=O)c1	3.219
C-C	[CH2]C(=O)OC + [CH]=Cc1cccc(S(C)(=O)=O)c1	4.212
C-C	[CH]=CCC(=O)OC + CS(=O)(=O)c1c[c]ccc1	5.099
C-S	COC(=O)CC=Cc1c[c]ccc1 + C[S](=O)=O	3.607
C-S	COC(=O)CC=Cc1cccc([S](=O)=O)c1 + methyl radical ([CH3])	3.118
C-H	[CH2]OC(=O)CC=Cc1cccc(S(C)(=O)=O)c1 + hydrogen atom ([H])	4.321
C-H	COC(=O)[CH]C=Cc1cccc(S(C)(=O)=O)c1 + hydrogen atom ([H])	3.362
C-H	COC(=O)C[C]=Cc1cccc(S(C)(=O)=O)c1 + hydrogen atom ([H])	4.725
C-H	COC(=O)CC=[C]c1cccc(S(C)(=O)=O)c1 + hydrogen atom ([H])	4.536
C-H	COC(=O)CC=Cc1[c]ccc(S(C)(=O)=O)c1 + hydrogen atom ([H])	4.908
C-H	COC(=O)CC=Cc1c[c]cc(S(C)(=O)=O)c1 + hydrogen atom ([H])	4.908
C-H	COC(=O)CC=Cc1cc[c]c(S(C)(=O)=O)c1 + hydrogen atom ([H])	4.978
C-H	[CH2]S(=O)(=O)c1cccc(C=CCC(=O)OC)c1 + hydrogen atom ([H])	4.525
C-H	COC(=O)CC=Cc1[c]c(S(C)(=O)=O)ccc1 + hydrogen atom ([H])	4.869